A distorted molecule: calculated positions (Å) and forces (eV/Å, ±0.009); atoms in the order of the SMILES, hydrogens last

## C#CC[C@H](C=C)O/C=C/c1ccccc1

Energy above the relaxed shape: 0.55 eV

29
positions, forces
C -3.83 -2.58 -2.90 0.00 0.00 0.00
C -2.96 -1.75 -2.99 0.00 0.01 0.00
C -1.90 -0.75 -3.07 0.00 0.02 -0.02
C -1.36 -0.36 -1.69 -0.03 -0.01 0.01
C -2.38 0.36 -0.87 0.03 -0.01 0.00
C -3.05 -0.19 0.14 0.01 -0.01 -0.01
O -0.24 0.46 -1.98 0.02 0.00 0.02
C 0.67 0.66 -0.99 0.00 0.00 -0.02
C 0.62 0.21 0.28 -0.03 -0.01 -0.01
C 1.70 0.46 1.25 0.04 0.01 0.03
C 1.39 0.48 2.61 0.02 0.00 -0.10
C 2.37 0.72 3.57 0.13 0.03 0.22
C 3.68 0.94 3.18 2.62 0.65 2.58
C 4.01 0.91 1.82 0.26 0.06 0.10
C 3.03 0.66 0.87 -0.10 -0.02 0.04
H -4.60 -3.31 -2.83 0.00 0.00 0.00
H -2.27 0.15 -3.57 0.00 -0.02 0.01
H -1.08 -1.13 -3.66 0.00 0.00 0.00
H -1.03 -1.27 -1.17 0.00 0.01 0.00
H -2.59 1.38 -1.19 0.00 0.01 0.00
H -3.81 0.36 0.67 -0.01 0.01 0.01
H -2.85 -1.20 0.45 0.00 0.00 0.00
H 1.50 1.25 -1.35 0.00 0.00 0.00
H -0.25 -0.30 0.64 0.01 0.00 0.00
H 0.36 0.31 2.92 0.02 0.00 0.02
H 2.10 0.73 4.61 0.00 0.00 0.00
H 4.60 1.16 4.07 -2.96 -0.72 -2.87
H 5.03 1.06 1.51 -0.03 0.00 0.00
H 3.31 0.60 -0.17 0.02 0.00 0.00